**Calculated conformers (gas phase, atoms numbered as in the SMILES, hydrogens last, ±0.004 eV)**

O=C(O)C(=O)CCC(=O)c1ccc(Cl)cc1:

conformer,shape,relative energy (eV)
1,O1-C2-O3-H17 179°; O1-C2-C4-O5 -176°; C2-C4-C6-C7 163°; C4-C6-C7-C8 -65°; C6-C7-C8-O9 -1°; hydrogen bond O3-H···O5 2.02 Å,0.000
2,O1-C2-O3-H17 177°; O1-C2-C4-O5 -169°; C2-C4-C6-C7 43°; C4-C6-C7-C8 45°; C6-C7-C8-O9 -11°; hydrogen bond O3-H···O5 2.00 Å,0.014
3,O1-C2-O3-H17 180°; O1-C2-C4-O5 -180°; C2-C4-C6-C7 -179°; C4-C6-C7-C8 -180°; C6-C7-C8-O9 1°; hydrogen bond O3-H···O5 2.02 Å,0.058
4,O1-C2-O3-H17 -180°; O1-C2-C4-O5 179°; C2-C4-C6-C7 70°; C4-C6-C7-C8 178°; C6-C7-C8-O9 1°; hydrogen bond O3-H···O5 2.01 Å,0.082

O=C(O)CC(=O)CCC(=O)B(O)O:

conformer,shape,relative energy (eV)
1,O1-C2-O3-H14 -1°; O1-C2-C4-C5 -40°; C2-C4-C5-O6 -120°; C4-C5-C7-C8 49°; C5-C7-C8-C9 -81°,0.000
2,O1-C2-O3-H14 0°; O1-C2-C4-C5 7°; C2-C4-C5-O6 105°; C4-C5-C7-C8 -179°; C5-C7-C8-C9 75°; hydrogen bond O13-H···O6 1.94 Å,0.003
3,O1-C2-O3-H14 0°; O1-C2-C4-C5 -8°; C2-C4-C5-O6 -100°; C4-C5-C7-C8 -169°; C5-C7-C8-C9 79°; hydrogen bond O12-H···O6 1.91 Å; hydrogen bond O13-H···O10 2.25 Å,0.023